Reaction enthalpies from bond strengths, calculated (isolated molecules, 298.15 K, bond dissociation enthalpies in kcal/mol, ±0.6 kcal/mol)

CC(=O)Nc1c(B(O)O)ccc2ncncc12 + [H][H] -> Nc1c(B(O)O)ccc2ncncc12 + CC=O
Broken: N-C in CC(=O)Nc1c(B(O)O)ccc2ncncc12 77.2, H-H in [H][H] 104.1
Formed: N-H in Nc1c(B(O)O)ccc2ncncc12 90.5, C-H in CC=O 89.1
ΔH = 181.3 - 179.6 = 1.7 kcal/mol